Calculated reaction enthalpies from bond strengths (isolated molecules, 298.15 K, bond dissociation enthalpies in kcal/mol, ±0.4 kcal/mol):

C#CCC=S + chloromethane (CCl) -> CCC=S + chloroacetylene (C#CCl): ΔH 7.5 kcal/mol
  broken: C-C in C#CCC=S 103.6, C-Cl in chloromethane (CCl) 83.6
  formed: C-C in CCC=S 70.1, C-Cl in chloroacetylene (C#CCl) 109.6